Enthalpies of isomers of C20H26N2OS (computed, isolated molecules, 298.15 K, ±1 kcal/mol)

| isomer | relative enthalpy (kcal/mol) |
| --- | --- |
| c1ccc(CCC[C@@H]2C[C@@H]3CSN[C@H]23)c(CCCc2cocn2)c1 | 5.1 |
| C(=N\c1ccc2scnc2c1)/[C@@H]1CC[C@@H](CCCC2CCC2)OC1 | 0.0 |